Conformers, computed (isolated molecules, atoms numbered as in the SMILES, hydrogens last, ±0.1 kcal/mol)

**CC#CC[C@@H](C#N)[C@@H]1CO1**

conformer,shape,relative energy (kcal/mol)
1,C3-C4-C5-C6 -61°; C4-C5-C8-C9 143°,0.00
2,C3-C4-C5-C6 63°; C4-C5-C8-C9 141°,0.28
3,C3-C4-C5-C6 174°; C4-C5-C8-C9 -101°,0.48
4,C3-C4-C5-C6 178°; C4-C5-C8-C9 159°,1.29
5,C3-C4-C5-C6 159°; C4-C5-C8-C9 22°,1.46

19
CC#CC[C@@H](C#N)[C@@H]1CO1 conformer 1, 0.00 kcal/mol
C 2.434 -2.579 -0.470
C 1.776 -1.286 -0.633
C 1.236 -0.218 -0.777
C 0.535 1.053 -0.943
C -0.918 0.993 -0.436
C -1.700 -0.010 -1.168
N -2.324 -0.801 -1.734
C -0.966 0.706 1.046
C -1.974 1.327 1.895
O -0.628 1.823 1.861
H 3.428 -2.561 -0.913
H 1.858 -3.364 -0.954
H 2.537 -2.829 0.584
H 1.039 1.839 -0.381
H 0.537 1.344 -1.994
H -1.381 1.967 -0.604
H -0.518 -0.233 1.350
H -2.258 0.848 2.822
H -2.711 1.982 1.448

19
CC#CC[C@@H](C#N)[C@@H]1CO1 conformer 2, 0.28 kcal/mol
C -0.994 0.930 -3.778
C -0.483 0.950 -2.411
C -0.051 0.966 -1.286
C 0.458 0.921 0.081
C 0.195 -0.437 0.754
C 0.890 -1.523 0.056
N 1.467 -2.380 -0.464
C 0.633 -0.402 2.199
C -0.142 -1.071 3.237
O -0.223 0.349 3.050
H -0.684 0.020 -4.287
H -2.082 0.971 -3.783
H -0.619 1.782 -4.341
H -0.026 1.682 0.693
H 1.531 1.122 0.090
H -0.876 -0.643 0.722
H 1.693 -0.236 2.362
H 0.345 -1.383 4.150
H -1.033 -1.618 2.956

19
CC#CC[C@@H](C#N)[C@@H]1CO1 conformer 3, 0.48 kcal/mol
C 2.345 -2.045 2.032
C 1.808 -0.971 1.203
C 1.380 -0.080 0.512
C 0.831 0.997 -0.309
C -0.685 1.171 -0.084
C -1.157 2.343 -0.825
N -1.488 3.264 -1.440
C -1.442 -0.077 -0.481
C -2.152 -0.202 -1.752
O -2.857 0.025 -0.523
H 3.207 -2.504 1.552
H 1.596 -2.818 2.194
H 2.657 -1.664 3.002
H 1.333 1.935 -0.072
H 1.011 0.796 -1.366
H -0.863 1.353 0.978
H -1.065 -0.974 -0.004
H -2.293 -1.185 -2.180
H -2.165 0.635 -2.438

19
CC#CC[C@@H](C#N)[C@@H]1CO1 conformer 4, 1.29 kcal/mol
C -1.253 2.258 -2.446
C -1.226 1.541 -1.177
C -1.189 0.933 -0.137
C -1.088 0.175 1.106
C 0.323 -0.408 1.302
C 0.387 -1.119 2.584
N 0.420 -1.692 3.588
C 0.720 -1.351 0.187
C 2.126 -1.642 -0.071
O 1.382 -0.758 -0.919
H -2.191 2.083 -2.969
H -0.438 1.920 -3.084
H -1.144 3.330 -2.290
H -1.809 -0.644 1.106
H -1.330 0.811 1.958
H 1.052 0.404 1.323
H -0.024 -2.096 -0.075
H 2.882 -1.160 0.536
H 2.402 -2.585 -0.522

**CC#CC[C@@H](C#N)OC(F)(F)F**

conformer,shape,relative energy (kcal/mol)
1,C3-C4-C5-C6 61°; C4-C5-O8-C9 148°; C5-O8-C9-F10 178°,0.00
2,C3-C4-C5-C6 173°; C4-C5-O8-C9 147°; C5-O8-C9-F10 177°,0.15
3,C3-C4-C5-C6 -60°; C4-C5-O8-C9 148°; C5-O8-C9-F10 56°,0.99
4,C3-C4-C5-C6 -59°; C4-C5-O8-C9 147°; C5-O8-C9-F10 57°,0.99
5,C3-C4-C5-C6 -60°; C4-C5-O8-C9 105°; C5-O8-C9-F10 -58°,1.37

18
CC#CC[C@@H](C#N)OC(F)(F)F conformer 1, 0.00 kcal/mol
C 1.325 -0.203 -3.605
C 1.153 0.133 -2.196
C 1.026 0.406 -1.029
C 0.827 0.688 0.388
C -0.387 -0.061 0.932
C -0.222 -1.518 0.801
N -0.072 -2.658 0.691
O -0.500 0.297 2.313
C -1.757 0.336 2.798
F -1.688 0.631 4.078
F -2.395 -0.823 2.651
F -2.497 1.266 2.185
H 0.964 -1.210 -3.801
H 2.376 -0.157 -3.883
H 0.772 0.489 -4.238
H 1.702 0.395 0.969
H 0.655 1.750 0.556
H -1.281 0.242 0.389

18
CC#CC[C@@H](C#N)OC(F)(F)F conformer 2, 0.15 kcal/mol
C 0.672 0.762 3.313
C 0.720 0.016 2.060
C 0.752 -0.604 1.027
C 0.776 -1.303 -0.252
C 0.190 -0.433 -1.361
C 0.368 -1.081 -2.672
N 0.544 -1.618 -3.680
O -1.202 -0.269 -1.085
C -1.728 0.917 -1.449
F -3.017 0.885 -1.191
F -1.550 1.171 -2.747
F -1.182 1.935 -0.780
H 0.042 1.643 3.206
H 1.668 1.088 3.607
H 0.264 0.146 4.111
H 1.797 -1.567 -0.530
H 0.199 -2.227 -0.205
H 0.687 0.537 -1.373

18
CC#CC[C@@H](C#N)OC(F)(F)F conformer 3, 0.99 kcal/mol
C -2.347 1.465 2.248
C -1.437 0.479 1.677
C -0.683 -0.334 1.206
C 0.219 -1.307 0.601
C 0.614 -0.937 -0.826
C -0.566 -0.857 -1.705
N -1.501 -0.834 -2.382
O 1.282 0.326 -0.777
C 2.244 0.504 -1.703
F 1.793 0.339 -2.946
F 3.255 -0.358 -1.543
F 2.711 1.727 -1.573
H -3.006 1.864 1.480
H -1.791 2.291 2.686
H -2.961 1.014 3.025
H 1.138 -1.393 1.180
H -0.250 -2.292 0.570
H 1.288 -1.697 -1.220

18
CC#CC[C@@H](C#N)OC(F)(F)F conformer 4, 0.99 kcal/mol
C -2.968 -0.753 -1.837
C -1.704 -0.114 -1.488
C -0.662 0.415 -1.196
C 0.586 1.056 -0.800
C 0.985 0.731 0.637
C -0.055 1.151 1.592
N -0.867 1.521 2.325
O 1.193 -0.681 0.720
C 2.142 -1.070 1.594
F 1.902 -0.640 2.832
F 3.352 -0.607 1.254
F 2.181 -2.384 1.593
H -3.475 -1.101 -0.939
H -2.801 -1.607 -2.489
H -3.624 -0.052 -2.349
H 1.407 0.738 -1.442
H 0.497 2.140 -0.883
H 1.909 1.255 0.879

**CC#CC[C@@H](C#N)Oc1ccccc1**

conformer,shape,relative energy (kcal/mol)
1,C3-C4-C5-C6 61°; C4-C5-O8-C9 166°; C5-O8-C9-C10 -175°,0.00
2,C3-C4-C5-C6 174°; C4-C5-O8-C9 162°; C5-O8-C9-C10 -170°,0.40
3,C3-C4-C5-C6 -58°; C4-C5-O8-C9 166°; C5-O8-C9-C10 6°,1.10
4,C3-C4-C5-C6 68°; C4-C5-O8-C9 81°; C5-O8-C9-C10 179°,1.45
5,C3-C4-C5-C6 172°; C4-C5-O8-C9 161°; C5-O8-C9-C10 101°,1.55